Tautomers (computed, isolated molecules, 298.15 K, ±2 kJ/mol)

tautomer A	tautomer B	ΔH (A to B) (kJ/mol)	ΔG (A to B) (kJ/mol)	B at equilibrium (%)
C=C(O)N=C1C=CC(=C(O)O)C=N1	CC(=O)Nc1ccc(C(=O)O)cn1	-252.8	-256.3	>99
CC(=O)N=c1ccc(C(=O)O)c[nH]1	CC(=O)Nc1ccc(C(=O)O)cn1	-32.5	-35.0	>99
C=C(O)N=C1C=CC(C(=O)O)C=N1	CC(=O)Nc1ccc(C(=O)O)cn1	-240.9	-242.9	>99
C=C(O)Nc1ccc(C(=O)O)cn1	CC(=O)Nc1ccc(C(=O)O)cn1	-86.9	-91.0	>99